Acidities of CC(=O)CCBr, calculated (gas phase, 298.15 K, ±0.018 eV)

{"ion_formed": "[CH2-]C(=O)CCBr", "atom": "C", "deprotonation_enthalpy_ev": 15.580}